Geometry, calculated (isolated molecules, Å, at the energy minimum)

**O=C(O)[C@@H]1CC[C@@H]2CC[C@H]21, C8H12O2**

22
O=C(O)[C@@H]1CC[C@@H]2CC[C@H]21 C8H12O2
H -3.2659 1.6593 1.7482
H 1.0918 -2.7300 -1.5741
C 1.8159 0.5277 -0.3158
H 0.7936 2.3028 0.5058
C 1.0434 -0.7717 -0.4157
H 1.2494 -1.3687 0.4803
C 0.5798 -1.7739 -1.5047
H 1.7754 1.0787 -1.2554
H -0.8433 -2.4442 0.0365
H 0.5199 -1.3110 -2.4890
H 1.5017 1.2671 1.7382
O -2.5460 1.0194 1.8188
H -0.4147 -0.1103 1.8277
C -0.4023 0.5258 0.9444
H 2.8588 0.4282 -0.0209
C 0.9747 1.2675 0.7857
H -0.5706 0.3597 -1.1675
C -1.5691 1.4670 0.9998
H -1.7082 -1.8282 -1.3960
C -0.8127 -1.7331 -0.7880
O -1.6804 2.4862 0.3673
C -0.3913 -0.3184 -0.3257

Rotational constants (GHz): 2.291, 0.992, 0.794

**O=C(O)[C@@H]1CC[C@H]2CC[C@@H]21, C8H12O2**

22
O=C(O)[C@@H]1CC[C@H]2CC[C@@H]21 C8H12O2
H -0.6015 1.3297 3.4139
H 2.2743 -0.6080 0.8821
H -0.8383 1.7222 -2.4407
H -1.6029 1.6819 -0.0284
H -1.0491 -1.2715 -0.6001
C 1.3861 -0.7340 -1.1189
H -2.7885 0.4832 -0.6097
H 1.6243 -2.2021 0.5180
O 1.1337 1.2871 1.9696
C 0.2806 0.2990 -1.0637
O -0.7550 0.5284 2.8972
C 0.2612 0.4572 2.0094
C 0.1078 -0.7219 1.0926
C -0.7230 -0.3357 -0.1347
C -0.9252 0.7747 -1.9156
H 1.0944 -1.5895 -1.7294
C -1.7354 0.7485 -0.5748
H 0.6708 1.1898 -0.5614
H 2.3495 -0.3712 -1.4710
H -1.2826 0.0022 -2.5959
C 1.4538 -1.1341 0.3986
H -0.3350 -1.5356 1.6631

Rotational constants (GHz): 2.014, 1.203, 0.934

**O=C(O)[C@@H]1CC[C@H]2CC[C@H]21, C8H12O2**

22
O=C(O)[C@@H]1CC[C@H]2CC[C@H]21 C8H12O2
H -0.1637 -0.2972 2.6169
C -0.5846 -0.8773 -1.5723
H 1.0000 0.8282 1.9210
C 1.0226 -1.0984 0.9417
C -0.7188 0.5547 0.6710
H -1.6601 0.0075 0.7262
H 2.1830 0.0126 -0.5295
H -1.2617 -1.5205 -1.0119
H 0.0851 1.2047 -1.2855
H 1.9510 -1.3988 1.4246
C -0.0587 0.2947 -0.7052
O -2.2073 2.3450 0.2773
H -2.3009 3.2991 0.3910
C 1.2372 -0.5219 -0.4584
H 0.9830 -2.5132 -1.4851
H 0.3802 -1.9812 0.8848
C 0.8551 -1.4426 -1.6364
C -1.0253 2.0143 0.8446
H -1.0557 -0.6153 -2.5165
C 0.3008 0.0248 1.6861
O -0.3190 2.8339 1.3728
H 1.3579 -1.1532 -2.5571

Rotational constants (GHz): 2.496, 0.984, 0.807

**OB(O)CSSC[SiH3], C2H9BO2S2Si**

17
OB(O)CSSC[SiH3] C2H9BO2S2Si
O 0.4962 1.9221 2.4757
H -0.6598 -1.2064 -1.2279
C 0.1349 -0.7270 -1.8010
B -0.5386 1.0667 2.2688
H 0.7553 -3.0463 -3.0979
Si 1.4205 -2.0160 -2.2783
H 0.6498 2.4807 1.7080
H -2.3115 1.7601 1.1628
S 0.9052 0.5734 -0.8126
H -0.2960 -0.2875 -2.7006
H -0.2700 0.2201 3.9859
H -1.8419 0.1380 0.7027
O -0.8542 0.1558 3.2269
C -1.4469 1.1161 0.9729
S -0.6283 1.8681 -0.4608
H 1.9867 -2.6362 -1.0672
H 2.4987 -1.3816 -3.0573

Rotational constants (GHz): 1.935, 0.562, 0.503